Relaxed molecules: computed positions (Å); atoms in the order of the SMILES, hydrogens last

## FC/C=C/CC(F)F

Angles: F1–C2–C3 110°, C2–C3–C4 123°, C3–C4–C5 124°, C4–C5–C6 112°, C5–C6–F7 110°, C5–C6–F8 110°, F7–C6–F8 107°

C3=C4 E: C2 and C5 on opposite sides

atom x y z
F1 2.400 1.794 -1.521
C2 2.275 0.480 -1.080
C3 1.239 0.405 -0.014
C4 0.170 -0.386 -0.098
C5 -0.874 -0.499 0.966
C6 -2.240 -0.133 0.443
F7 -2.601 -0.994 -0.547
F8 -3.162 -0.254 1.432
H9 2.003 -0.136 -1.935
H10 3.254 0.177 -0.711
H11 1.399 1.025 0.862
H12 0.026 -0.991 -0.986
H13 -0.644 0.156 1.806
H14 -0.944 -1.523 1.340
H15 -2.301 0.878 0.042

## CO/C=C\OCB(O)O

Angles: C1–O2–C3 113°, O2–C3–C4 121°, C3–C4–O5 122°, C4–O5–C6 113°, O5–C6–B7 111°, C6–B7–O8 122°, C6–B7–O9 118°, O8–B7–O9 120°

C3=C4 Z: O2 and O5 on the same side

atom x y z
C1 0.425 2.796 0.066
O2 0.191 1.571 0.749
C3 1.280 0.746 0.763
C4 1.153 -0.558 1.007
O5 -0.053 -1.113 1.310
C6 -0.473 -2.106 0.355
B7 -1.207 -1.436 -0.882
O8 -1.427 -0.103 -0.956
O9 -1.641 -2.256 -1.880
H10 -0.481 3.384 0.164
H11 1.259 3.334 0.519
H12 0.633 2.615 -0.989
H13 2.248 1.199 0.598
H14 2.021 -1.206 1.016
H15 0.381 -2.715 0.043
H16 -1.155 -2.770 0.886
H17 -1.062 0.383 -0.202
H18 -2.094 -1.764 -2.569

## C#CC[C@@H]1O[C@H]1CC#N

Angles: C1–C2–C3 178°, C2–C3–C4 111°, C3–C4–O5 116°, C3–C4–C6 121°, O5–C4–C6 59°, C4–O5–C6 61°, C4–C6–O5 60°, C4–C6–C7 121°, O5–C6–C7 115°, C6–C7–C8 111°, C7–C8–N9 179°

atom x y z
C1 1.016 -1.796 -2.428
C2 1.389 -1.186 -1.459
C3 1.791 -0.417 -0.283
C4 0.739 0.599 0.078
O5 0.833 1.145 1.399
C6 -0.280 0.312 1.079
C7 -1.611 1.019 1.065
C8 -2.628 0.220 0.381
N9 -3.415 -0.430 -0.160
H10 0.692 -2.342 -3.278
H11 1.950 -1.080 0.568
H12 2.734 0.095 -0.477
H13 0.504 1.329 -0.689
H14 -0.268 -0.662 1.559
H15 -1.943 1.212 2.085
H16 -1.507 1.980 0.561

## C=CC[C@@H]1O[C@H]1O

Angles: C1–C2–C3 124°, C2–C3–C4 111°, C3–C4–O5 116°, C3–C4–C6 123°, O5–C4–C6 58°, C4–O5–C6 61°, C4–C6–O5 61°, C4–C6–O7 124°, O5–C6–O7 117°

atom x y z
C1 0.971 0.728 2.510
C2 0.416 0.955 1.322
C3 -0.496 -0.008 0.623
C4 0.034 -0.384 -0.731
O5 -0.078 0.641 -1.757
C6 -0.819 -0.553 -1.900
O7 -0.510 -1.364 -2.964
H8 1.630 1.450 2.971
H9 0.777 -0.187 3.055
H10 0.626 1.879 0.794
H11 -1.483 0.440 0.489
H12 -0.615 -0.911 1.225
H13 0.997 -0.888 -0.740
H14 -1.893 -0.450 -1.815
H15 0.444 -1.348 -3.084

## Nc1ccc([C@@H]2COC(=O)[C@H]2CF)cc1

Angles: N1–C2–C3 121°, N1–C2–C15 121°, C3–C2–C15 119°, C2–C3–C4 121°, C3–C4–C5 121°, C4–C5–C6 122°, C4–C5–C14 118°, C6–C5–C14 120°, C5–C6–C7 115°, C5–C6–C11 116°, C7–C6–C11 101°, C6–C7–O8 106°, C7–O8–C9 110°, O8–C9–O10 123°, O8–C9–C11 109°, O10–C9–C11 128°, C6–C11–C9 103°, C6–C11–C12 116°, C9–C11–C12 113°, C11–C12–F13 110°, C5–C14–C15 121°, C2–C15–C14 120°

atom x y z
N1 1.801 -1.995 -3.582
C2 1.148 -1.395 -2.506
C3 1.465 -0.090 -2.120
C4 0.773 0.528 -1.090
C5 -0.258 -0.127 -0.413
C6 -1.008 0.528 0.712
C7 -1.665 1.863 0.361
O8 -1.829 2.561 1.607
C9 -0.972 2.072 2.532
O10 -0.886 2.515 3.639
C11 -0.171 0.931 1.924
C12 0.123 -0.165 2.916
F13 -1.058 -0.803 3.269
C14 -0.567 -1.428 -0.804
C15 0.121 -2.058 -1.834
H16 1.791 -3.001 -3.567
H17 2.725 -1.640 -3.761
H18 2.254 0.442 -2.636
H19 1.047 1.539 -0.815
H20 -1.785 -0.151 1.062
H21 -1.034 2.464 -0.293
H22 -2.648 1.754 -0.089
H23 0.786 1.356 1.600
H24 0.561 0.250 3.822
H25 0.785 -0.913 2.481
H26 -1.357 -1.962 -0.294
H27 -0.142 -3.067 -2.121

## CC(=O)O[C@@H]1C[C@H]1C(C)C

Angles: C1–C2–O3 126°, C1–C2–O4 111°, O3–C2–O4 123°, C2–O4–C5 115°, O4–C5–C6 115°, O4–C5–C7 118°, C6–C5–C7 61°, C5–C6–C7 59°, C5–C7–C6 60°, C5–C7–C8 120°, C6–C7–C8 121°, C7–C8–C9 111°, C7–C8–C10 110°, C9–C8–C10 111°

atom x y z
C1 -1.362 2.028 3.073
C2 -0.542 1.052 2.283
O3 -0.426 -0.122 2.521
O4 0.065 1.664 1.244
C5 0.820 0.802 0.415
C6 1.126 1.339 -0.941
C7 0.151 0.195 -0.768
C8 0.517 -1.204 -1.195
C9 0.316 -1.381 -2.695
C10 -0.291 -2.226 -0.402
H11 -0.769 2.907 3.314
H12 -2.207 2.354 2.469
H13 -1.719 1.549 3.977
H14 1.557 0.222 0.950
H15 0.720 2.311 -1.179
H16 2.099 1.123 -1.357
H17 -0.893 0.460 -0.887
H18 1.579 -1.349 -0.970
H19 0.896 -0.652 -3.262
H20 -0.736 -1.247 -2.953
H21 0.613 -2.380 -3.015
H22 -0.160 -2.082 0.669
H23 -1.354 -2.117 -0.626
H24 0.001 -3.243 -0.663